**Geometry, computed (isolated molecules, Å, at the energy minimum)**

26
C9H14O3
H -3.960 -1.682 0.073
H -2.185 -0.322 1.187
H 3.229 2.026 -0.299
H 2.084 2.160 1.063
H -2.417 -2.539 0.085
C -2.235 -0.374 0.098
C -3.007 0.839 -0.407
C 3.545 -0.890 0.310
O 2.397 -0.848 1.172
C -0.809 -0.371 -0.435
C -2.938 -1.664 -0.304
H -0.301 -1.315 -0.207
C 3.199 0.334 1.025
H -4.024 0.840 -0.014
C 0.065 0.701 0.147
C 1.419 0.926 -0.540
H -0.784 -0.282 -1.524
H 4.358 -1.504 0.674
H -2.982 -1.755 -1.391
C 2.519 1.488 0.326
H -3.071 0.819 -1.497
O 1.568 0.641 -1.707
H -2.530 1.770 -0.106
H 3.315 -0.967 -0.745
O -0.222 1.386 1.104
H 3.770 0.583 1.911

Structure: CC(C)CC(=O)C(=O)C[C@@H]1CO1

31
C13H18
C 1.234 0.936 1.241
C -1.670 -2.319 0.074
C -0.583 -1.281 0.444
H 4.569 2.546 1.673
C 3.617 2.092 1.551
H -2.522 0.339 -0.418
C -0.406 -0.078 -0.457
H -0.667 -4.350 -0.034
C -1.581 0.889 -0.348
H 0.457 1.575 1.665
H -1.811 -2.352 -1.007
H -0.001 3.419 -2.146
H -2.205 2.766 -1.223
C -0.120 2.506 -1.575
H -2.641 -2.244 0.559
H -0.729 -0.967 1.482
C -1.508 1.954 -1.436
H -1.568 1.367 0.635
H 1.929 2.406 -1.161
H 1.255 -2.440 1.123
C 0.456 -2.426 0.383
H -0.385 -0.451 -1.490
C 0.962 1.934 -1.040
H -0.871 -3.677 1.592
H 0.895 -2.488 -0.614
H 1.732 0.010 -0.608
C -0.706 -3.430 0.545
H -1.825 1.528 -2.394
C 2.534 1.578 1.424
H 1.231 0.001 1.802
C 0.927 0.657 -0.245

Structure: C#CC[C@@H]1C=CCC[C@@H]1C1CCC1

25
C7H8N4O5S
C -0.516 0.090 1.330
O 2.613 2.961 -1.275
H 1.318 -4.370 -0.072
C -1.141 -0.599 2.476
C 0.890 -3.926 -0.966
C 0.656 1.424 -0.644
H -3.778 0.745 2.787
N 0.122 2.170 0.322
O -2.947 0.691 2.309
O 0.851 -2.497 -0.839
O -0.470 -2.769 0.955
H 0.221 3.504 -3.305
H -0.619 -1.412 2.956
S 1.507 2.344 -1.929
C 0.121 -2.061 0.175
N 0.397 3.474 -2.313
N 0.692 0.113 -0.734
H -0.114 -4.314 -1.114
H -0.904 2.068 2.099
H 1.512 -4.118 -1.831
C -0.463 1.492 1.299
O 1.663 1.504 -3.064
C 0.103 -0.559 0.263
H 0.565 4.370 -1.881
N -2.277 -0.327 2.996

Structure: COC(=O)c1nc(S(N)(=O)=O)ncc1/C=N\O

17
C6H9ClO
C -1.387 0.239 0.570
Cl -2.101 -1.354 0.128
H 0.338 -1.471 -1.854
H -0.652 1.929 -0.516
C 0.886 -0.481 0.738
C 1.042 -0.621 -1.763
O 1.943 -0.478 -2.553
H 1.498 1.102 -0.645
H -2.218 0.837 0.930
C -0.675 0.846 -0.634
H -0.560 -0.630 2.396
H 0.757 -1.550 0.563
C -0.276 0.036 1.586
H -1.196 0.629 -1.565
C 0.774 0.291 -0.599
H -0.029 1.013 2.010
H 1.856 -0.337 1.207

Structure: O=C[C@@H]1CC[C@H](Cl)C1

21
C7H8N2O3S
H -3.514 1.485 0.953
C 0.411 -2.216 0.153
C 0.506 0.983 -1.620
C 0.025 0.829 -0.351
C 1.683 2.648 -0.525
O -1.957 0.384 2.220
O 0.421 -2.268 -1.062
H 1.953 2.315 -2.638
H 0.817 -3.261 1.868
H 2.346 3.470 -0.312
H -1.436 -0.629 -0.763
H 0.199 0.346 -2.436
N -0.343 -1.307 0.851
O -2.932 1.056 0.313
H 1.519 -3.852 0.445
S 0.741 1.964 0.730
C -0.949 -0.220 0.119
C -1.990 0.415 1.017
N 1.163 -3.057 0.947
H -0.120 -1.115 1.814
C 1.458 2.032 -1.722

Structure: NC(=O)N[C@@H](C(=O)O)c1cccs1

22
C10H10ClN
C -0.720 -0.922 -0.707
C -1.989 2.163 1.937
H 0.573 1.406 -0.131
Cl -2.513 3.414 3.011
H -2.958 -0.842 0.752
H 3.541 -0.602 -1.638
C 1.487 -0.876 -2.119
H 1.480 -0.452 -3.120
H 2.135 -2.733 -0.220
C -0.781 2.303 1.261
C 0.375 -0.903 -1.433
H 3.166 -2.169 -2.303
H -0.181 3.189 1.414
N 2.804 -1.976 -0.271
C -1.139 0.154 0.203
C -2.346 0.038 0.895
H 2.491 -1.283 0.398
H -1.379 -1.781 -0.777
H -3.712 0.944 2.292
C -0.364 1.301 0.401
C -2.777 1.036 1.760
C 2.808 -1.410 -1.606

Structure: NCC=C=Cc1ccc(Cl)cc1